Computed conformers (gas phase, atoms numbered as in the SMILES, hydrogens last, ±0.1 kcal/mol):

CC(=O)OCC(=O)NCF:

conformer: shape | ΔE (kcal/mol)
1: C1-C2-O4-C5 -179°; C2-O4-C5-C6 -175°; O4-C5-C6-O7 -175°; C5-C6-N8-C9 -175°; C6-N8-C9-F10 91° | 0.00
2: C1-C2-O4-C5 174°; C2-O4-C5-C6 89°; O4-C5-C6-O7 120°; C5-C6-N8-C9 -175°; C6-N8-C9-F10 88°; hydrogen bond N8-H···O3 2.03 Å | 0.11
3: C1-C2-O4-C5 178°; C2-O4-C5-C6 88°; O4-C5-C6-O7 -173°; C5-C6-N8-C9 174°; C6-N8-C9-F10 -91° | 0.53
4: C1-C2-O4-C5 -176°; C2-O4-C5-C6 66°; O4-C5-C6-O7 43°; C5-C6-N8-C9 19°; C6-N8-C9-F10 -84° | 2.67
5: C1-C2-O4-C5 -180°; C2-O4-C5-C6 122°; O4-C5-C6-O7 115°; C5-C6-N8-C9 2°; C6-N8-C9-F10 87° | 3.11

CC(=O)OCC(=O)NCN:

1: C1-C2-O4-C5 179°; C2-O4-C5-C6 -178°; O4-C5-C6-O7 -179°; C5-C6-N8-C9 -179°; C6-N8-C9-N10 69° | 0.00
2: C1-C2-O4-C5 -177°; C2-O4-C5-C6 -85°; O4-C5-C6-O7 171°; C5-C6-N8-C9 177°; C6-N8-C9-N10 -67° | 0.46
3: C1-C2-O4-C5 -178°; C2-O4-C5-C6 -176°; O4-C5-C6-O7 -173°; C5-C6-N8-C9 -175°; C6-N8-C9-N10 76° | 1.35
4: C1-C2-O4-C5 179°; C2-O4-C5-C6 -83°; O4-C5-C6-O7 167°; C5-C6-N8-C9 171°; C6-N8-C9-N10 -114° | 1.86

CC(=O)OCC(=O)NCS(C)(=O)=O:

1: C1-C2-O4-C5 -176°; C2-O4-C5-C6 88°; O4-C5-C6-O7 104°; C5-C6-N8-C9 163°; C6-N8-C9-S10 -83°; hydrogen bond N8-H···O3 2.00 Å | 0.00
2: C1-C2-O4-C5 -175°; C2-O4-C5-C6 64°; O4-C5-C6-O7 25°; C5-C6-N8-C9 176°; C6-N8-C9-S10 -100° | 0.16
3: C1-C2-O4-C5 178°; C2-O4-C5-C6 180°; O4-C5-C6-O7 177°; C5-C6-N8-C9 178°; C6-N8-C9-S10 -98° | 0.81
4: C1-C2-O4-C5 176°; C2-O4-C5-C6 88°; O4-C5-C6-O7 115°; C5-C6-N8-C9 179°; C6-N8-C9-S10 96°; hydrogen bond N8-H···O3 2.05 Å | 1.43

CC(=O)OCC(=O)NC[Si](C)(C)C:

1: C1-C2-O4-C5 180°; C2-O4-C5-C6 -79°; O4-C5-C6-O7 167°; C5-C6-N8-C9 172°; C6-N8-C9-Si10 -95° | 0.00
2: C1-C2-O4-C5 180°; C2-O4-C5-C6 179°; O4-C5-C6-O7 178°; C5-C6-N8-C9 178°; C6-N8-C9-Si10 -100° | 0.40
3: C1-C2-O4-C5 175°; C2-O4-C5-C6 88°; O4-C5-C6-O7 120°; C5-C6-N8-C9 -177°; C6-N8-C9-Si10 95°; hydrogen bond N8-H···O3 2.04 Å | 0.56
4: C1-C2-O4-C5 175°; C2-O4-C5-C6 88°; O4-C5-C6-O7 117°; C5-C6-N8-C9 180°; C6-N8-C9-Si10 144°; hydrogen bond N8-H···O3 2.02 Å | 0.80

CC(=O)OCC(=O)NCc1ccc(C#N)cc1:

1: C1-C2-O4-C5 -177°; C2-O4-C5-C6 -87°; O4-C5-C6-O7 -104°; C5-C6-N8-C9 -173°; C6-N8-C9-C10 86°; hydrogen bond N8-H···O3 2.03 Å | 0.00
2: C1-C2-O4-C5 180°; C2-O4-C5-C6 178°; O4-C5-C6-O7 -180°; C5-C6-N8-C9 -179°; C6-N8-C9-C10 92° | 0.29
3: C1-C2-O4-C5 180°; C2-O4-C5-C6 178°; O4-C5-C6-O7 177°; C5-C6-N8-C9 178°; C6-N8-C9-C10 -92° | 0.29
4: C1-C2-O4-C5 -176°; C2-O4-C5-C6 -87°; O4-C5-C6-O7 -118°; C5-C6-N8-C9 178°; C6-N8-C9-C10 -89°; hydrogen bond N8-H···O3 2.03 Å | 0.31
5: C1-C2-O4-C5 175°; C2-O4-C5-C6 -64°; O4-C5-C6-O7 -28°; C5-C6-N8-C9 -177°; C6-N8-C9-C10 97° | 0.33

CC(=O)OCC(=O)NCc1ccc(Cl)cc1:

1: C1-C2-O4-C5 -179°; C2-O4-C5-C6 77°; O4-C5-C6-O7 -162°; C5-C6-N8-C9 -172°; C6-N8-C9-C10 113° | 0.00
2: C1-C2-O4-C5 176°; C2-O4-C5-C6 87°; O4-C5-C6-O7 105°; C5-C6-N8-C9 172°; C6-N8-C9-C10 -87°; hydrogen bond N8-H···O3 2.03 Å | 0.03
3: C1-C2-O4-C5 180°; C2-O4-C5-C6 178°; O4-C5-C6-O7 176°; C5-C6-N8-C9 177°; C6-N8-C9-C10 -93° | 0.17
4: C1-C2-O4-C5 -175°; C2-O4-C5-C6 -88°; O4-C5-C6-O7 -117°; C5-C6-N8-C9 179°; C6-N8-C9-C10 -90°; hydrogen bond N8-H···O3 2.05 Å | 0.37
5: C1-C2-O4-C5 -175°; C2-O4-C5-C6 64°; O4-C5-C6-O7 29°; C5-C6-N8-C9 176°; C6-N8-C9-C10 -102° | 0.52